Calculated conformers of O=[N+]([O-])c1ccc(/C=C/[C@@H](O)c2ccco2)cc1 (gas phase, atoms numbered as in the SMILES, hydrogens last, ±0.1 kcal/mol):

conformer: shape | ΔE (kcal/mol)
- 1: O1-N2-C4-C5 -1°; C6-C7-C8-C9 163°; C8-C9-C10-O11 -7°; C9-C10-O11-H24 173°; C9-C10-C12-C13 -13° | 0.00
- 2: O1-N2-C4-C5 0°; C6-C7-C8-C9 15°; C8-C9-C10-O11 -4°; C9-C10-O11-H24 173°; C9-C10-C12-C13 -14° | 0.01
- 3: O1-N2-C4-C5 -3°; C6-C7-C8-C9 15°; C8-C9-C10-O11 4°; C9-C10-O11-H24 75°; C9-C10-C12-C13 118° | 0.47
- 4: O1-N2-C4-C5 179°; C6-C7-C8-C9 16°; C8-C9-C10-O11 1°; C9-C10-O11-H24 180°; C9-C10-C12-C13 -104° | 0.82
- 5: O1-N2-C4-C5 -178°; C6-C7-C8-C9 -8°; C8-C9-C10-O11 -113°; C9-C10-O11-H24 51°; C9-C10-C12-C13 -115° | 1.16